Enthalpies of isomers, computed (gas phase, 298.15 K)

C15H20F3NO (±1.3 kJ/mol):

| isomer | relative enthalpy (kJ/mol) |
| --- | --- |
| C[C@@H](OC(F)(F)F)[C@@H]1CCC[C@H]1CNc1ccccc1 | 0.0 |
| C[C@@H](OC(F)(F)F)[C@@H]1CCC[C@@H]1CNc1ccccc1 | 12.0 |
| C[C@@H](OC(F)(F)F)[C@H]1CCC[C@H]1CNc1ccccc1 | 14.1 |
| C[C@@H](OC(F)(F)F)[C@H]1CCC[C@@H]1CNc1ccccc1 | 0.7 |

C11H13NO3 (±3 kJ/mol):

| isomer | relative enthalpy (kJ/mol) |
| --- | --- |
| CC(=O)CN(Cc1ccccc1)C(=O)O | 0.0 |
| CC(=O)OC[C@@H](N=O)c1ccc(C)cc1 | 245.5 |
| CCOC(=O)c1cncc(C(=O)CC)c1 | 46.8 |

C9H14O2 (±0.9 kJ/mol):

| isomer | relative enthalpy (kJ/mol) |
| --- | --- |
| CC[C@@H]1C=CCC[C@H]1C(=O)O | 0.0 |
| CC[C@@H]1C=CCC[C@@H]1C(=O)O | 3.0 |

C16H22N6O2 (±1.4 kJ/mol):

| isomer | relative enthalpy (kJ/mol) |
| --- | --- |
| OCC[C@@H]1CCC[C@@H](Oc2cc(NCc3ccnnn3)cnn2)C1 | 0.0 |
| OCC[C@@H]1CCC[C@H](Oc2cc(NCc3ccnnn3)cnn2)C1 | 4.5 |

C7H10O2 (±1.7 kJ/mol):

| isomer | relative enthalpy (kJ/mol) |
| --- | --- |
| C=CC[C@@H](C=O)CC=O | 46.3 |
| C=C[C@@H]1CC[C@H]1C(=O)O | 2.2 |
| C#C[C@@H](CO)CC(C)=O | 110.5 |
| CCc1ccc(OC)o1 | 30.8 |
| C=C(C)CC(=O)/C=C\O | 0.0 |
| O=C1OC[C@@H]1C1CCC1 | 43.8 |

C8H11BrN4OS (±1 kJ/mol):

| isomer | relative enthalpy (kJ/mol) |
| --- | --- |
| NCc1ccnnc1O[C@@H]1CS[C@H](Br)N1 | 0.0 |
| NCc1ccnnc1O[C@@H]1CS[C@@H](Br)N1 | 11.7 |

C11H9N5O (±1.1 kJ/mol):

| isomer | relative enthalpy (kJ/mol) |
| --- | --- |
| CC(=O)c1ncccc1/N=C\c1ccnnn1 | 16.2 |
| CC(=O)c1ncccc1/N=C/c1ccnnn1 | 0.0 |

C12H18F3NO (±1.1 kJ/mol):

| isomer | relative enthalpy (kJ/mol) |
| --- | --- |
| FC(F)(F)O[C@@H]1CC[C@H]2[C@@H]3CCC[C@H]3N[C@@H]2C1 | 55.1 |
| FC(F)(F)O[C@@H]1CC[C@@H]2[C@H]3CCC[C@@H]3N[C@H]2C1 | 56.6 |
| FC(F)(F)O[C@@H]1CC[C@H]2[C@@H]3CCC[C@@H]3N[C@H]2C1 | 1.5 |
| FC(F)(F)O[C@@H]1CC[C@@H]2[C@H]3CCC[C@H]3N[C@H]2C1 | 0.0 |